**Bonds broken and formed (computed, isolated molecules, 298.15 K, bond dissociation enthalpies in kJ/mol, ±2 kJ/mol)**

N#CC(=O)C1CO1 + CCl -> C + N#CC(=O)C1OC1Cl; broken H-C in N#CC(=O)C1CO1 436.6, C-Cl in CCl 349.7; formed H-C in C 438.0, C-Cl in N#CC(=O)C1OC1Cl 359.1; ΔH 786.3 - 797.1 = -10.8 kJ/mol